Bond strengths (calculated, isolated molecules, 298.15 K, ±2 kJ/mol)

**CSC1CCCC(S)N1**

bond: radicals formed; bond dissociation enthalpy (kJ/mol)
C-H: CSC1[CH]CCC(S)N1 + [H] (hydrogen atom); 414.2
C-H: CSC1CC[CH]C(S)N1 + [H] (hydrogen atom); 411.7
C-H: CSC1C[CH]CC(S)N1 + [H] (hydrogen atom); 411.2
N-H: CSC1CCCC(S)[N]1 + [H] (hydrogen atom); 406.8
C-H: [CH2]SC1CCCC(S)N1 + [H] (hydrogen atom); 394.0
C-H: CS[C]1CCCC(S)N1 + [H] (hydrogen atom); 370.7
C-H: CSC1CCC[C](S)N1 + [H] (hydrogen atom); 367.3
S-H: CSC1CCCC([S])N1 + [H] (hydrogen atom); 361.0
C-S: [CH3] (methyl radical) + [S]C1CCCC(S)N1; 303.3
C-S: CSC1CCC[CH]N1 + [SH] (sulfanyl radical); 285.7
C-S: C[S] + SC1CCC[CH]N1; 277.3

**CSC1CCCC(SC)N1**

C-H: CSC1[CH]CCC(SC)N1 + [H] (hydrogen atom); 415.0
C-H: CSC1C[CH]CC(SC)N1 + [H] (hydrogen atom); 412.3
N-H: CSC1CCCC(SC)[N]1 + [H] (hydrogen atom); 406.0
C-H: [CH2]SC1CCCC(SC)N1 + [H] (hydrogen atom); 394.7
C-H: CS[C]1CCCC(SC)N1 + [H] (hydrogen atom); 371.4
C-S: [CH3] (methyl radical) + CSC1CCCC([S])N1; 308.1
C-S: C[S] + CSC1CCC[CH]N1; 282.0